Effects of one substituent (calculated, gas phase, 298.15 K, from a machine-learned potential, ±0.5 kcal/mol)

Bond dissociation enthalpy:

substituent: molecule, product, bond dissociation enthalpy (kcal/mol)
- hydroxy: O=S(=O)(CO)NCC1CC1, O=S(=O)(CO)N[CH]C1CC1 + [H], 93.1
- carboxy: O=C(O)CS(=O)(=O)NCC1CC1, O=C(O)CS(=O)(=O)N[CH]C1CC1 + [H], 93.8
- fluoro: O=S(=O)(CF)NCC1CC1, O=S(=O)(CF)N[CH]C1CC1 + [H], 94.0
- methyl: CCS(=O)(=O)NCC1CC1, CCS(=O)(=O)N[CH]C1CC1 + [H], 94.3
- amino: NCS(=O)(=O)NCC1CC1, NCS(=O)(=O)N[CH]C1CC1 + [H], 94.4

- methoxy: COCC(C)(O)O, COCC(C)([O])O + [H], 106.2
- 4-methylphenyl: Cc1ccc(CC(C)(O)O)cc1, Cc1ccc(CC(C)([O])O)cc1 + [H], 107.3
- cyclopropyl: CC(O)(O)CC1CC1, CC([O])(O)CC1CC1 + [H], 107.4
- acetyl: CC(=O)CC(C)(O)O, CC(=O)CC(C)([O])O + [H], 108.7
- methoxycarbonyl: COC(=O)CC(C)(O)O, COC(=O)CC(C)([O])O + [H], 109.0

Deprotonation enthalpy:

substituent: molecule, product, deprotonation enthalpy (kcal/mol)
- trifluoromethyl: O=C(CC1CO1)OC(=O)CC(F)(F)F, O=C([CH-]C1CO1)OC(=O)CC(F)(F)F, 336.3
- acetamido: CC(=O)NCC(=O)OC(=O)CC1CO1, CC(=O)NCC(=O)OC(=O)[CH-]C1CO1, 338.8
- silyl: O=C(C[SiH3])OC(=O)CC1CO1, O=C([CH-]C1CO1)OC(=O)C[SiH3], 342.5
- 4-methoxyphenyl: COc1ccc(CC(=O)OC(=O)CC2CO2)cc1, COc1ccc(CC(=O)OC(=O)[CH-]C2CO2)cc1, 343.1
- H: CC(=O)OC(=O)CC1CO1, CC(=O)OC(=O)[CH-]C1CO1, 344.6